## Reaction enthalpies from bond strengths (computed, isolated molecules, 298.15 K, bond dissociation enthalpies in kcal/mol, machine-learned potential, ±0.5 kcal/mol)

CC(=O)OCCCCO + methane (C) -> CCCOC(C)=O + ethanol (CCO); broken C-C in CC(=O)OCCCCO 90.8, C-H in methane (C) 104.7; formed C-C in CCCOC(C)=O 90.8, C-H in ethanol (CCO) 101.9; ΔH 195.5 - 192.7 = 2.8 kcal/mol

CC(=O)OCCF + hydrogen fluoride (F) -> CC(=O)OC(F)CF + hydrogen ([H][H]); broken C-H in CC(=O)OCCF 97.8, F-H in hydrogen fluoride (F) 136.3; formed C-F in CC(=O)OC(F)CF 114.7, H-H in hydrogen ([H][H]) 104.1; ΔH 234.1 - 218.8 = 15.3 kcal/mol